## Effects of one substituent, calculated (isolated molecules, 298.15 K, ±0.5 kcal/mol)

### Bond dissociation enthalpy

substituent	molecule	product	bond dissociation enthalpy (kcal/mol)
carboxy	O=C(O)NC(=O)NCCO	O=[C]NC(=O)O + [NH]CCO	102.9
2-oxopropyl	CC(=O)CNC(=O)NCCO	CC(=O)CN[C]=O + [NH]CCO	94.3
chloromethyl	O=C(NCCl)NCCO	O=[C]NCCl + [NH]CCO	96.3
H	NC(=O)NCCO	N[C]=O + [NH]CCO	94.5
methoxymethyl	COCNC(=O)NCCO	COCN[C]=O + [NH]CCO	93.8
trifluoromethoxy	O=C(NCCO)NOC(F)(F)F	O=[C]NOC(F)(F)F + [NH]CCO	97.9
carboxymethyl	O=C(O)CNC(=O)NCCO	O=[C]NCC(=O)O + [NH]CCO	94.7
ethyl	CCNC(=O)NCCO	CCN[C]=O + [NH]CCO	94.2
acetyl	CC(=O)NC(=O)NCCO	CC(=O)N[C]=O + [NH]CCO	100.8

substituent	molecule	product	bond dissociation enthalpy (kcal/mol)
aminomethyl	NCCOC(=O)CN	NCCO[C]=O + [CH2]N	86.4
dimethylamino	CN(C)COC(=O)CN	CN(C)CO[C]=O + [CH2]N	84.4
H	COC(=O)CN	CO[C]=O + [CH2]N	86.8
carbamoyl	NCC(=O)OCC(N)=O	[CH2]N + NC(=O)CO[C]=O	87.3
carboxymethyl	NCC(=O)OCCC(=O)O	[CH2]N + O=[C]OCCC(=O)O	87.3
amino	NCOC(=O)CN	NCO[C]=O + [CH2]N	85.3
methoxy	COCOC(=O)CN	COCO[C]=O + [CH2]N	85.1
methyl	CCOC(=O)CN	CCO[C]=O + [CH2]N	86.4
hydroxy	NCC(=O)OCO	[CH2]N + O=[C]OCO	87.7
cyclopropyl	NCC(=O)OCC1CC1	[CH2]N + O=[C]OCC1CC1	86.3
methylsulfonyl	CS(=O)(=O)COC(=O)CN	CS(=O)(=O)CO[C]=O + [CH2]N	88.1
phenoxy	NCC(=O)OCOc1ccccc1	[CH2]N + O=[C]OCOc1ccccc1	86.5
carboxy	NCC(=O)OCC(=O)O	[CH2]N + O=[C]OCC(=O)O	88.7
vinyl	C=CCOC(=O)CN	C=CCO[C]=O + [CH2]N	86.5
phenyl	NCC(=O)OCc1ccccc1	[CH2]N + O=[C]OCc1ccccc1	86.5
ethynyl	C#CCOC(=O)CN	C#CCO[C]=O + [CH2]N	87.2
isopropyl	CC(C)COC(=O)CN	CC(C)CO[C]=O + [CH2]N	86.3
bromo	NCC(=O)OCBr	[CH2]N + O=[C]OCBr	88.0
benzyl	NCC(=O)OCCc1ccccc1	[CH2]N + O=[C]OCCc1ccccc1	86.7
2-furyl	NCC(=O)OCc1ccco1	[CH2]N + O=[C]OCc1ccco1	86.5

### Oxidation of the sulfur atom with hydrogen peroxide with OO

substituent	molecule	product	reaction enthalpy (kcal/mol)
isopropyl	CC(C)CSCCN	CC(C)CS(=O)CCN + O	-52.3
amino	NCCSCN	NCCS(=O)CN + O	-53.5
methyl	CCSCCN	CCS(=O)CCN + O	-52.7
trifluoromethyl	NCCSCC(F)(F)F	NCCS(=O)CC(F)(F)F + O	-49.1
acetoxy	CC(=O)OCSCCN	CC(=O)OCS(=O)CCN + O	-48.3
hydroxy	NCCSCO	NCCS(=O)CO + O	-48.6
4-methoxyphenyl	COc1ccc(CSCCN)cc1	COc1ccc(CS(=O)CCN)cc1 + O	-51.8
chloro	NCCSCCl	NCCS(=O)CCl + O	-49.2
methoxycarbonyl	COC(=O)CSCCN	COC(=O)CS(=O)CCN + O	-51.4
acetamido	CC(=O)NCSCCN	CC(=O)NCS(=O)CCN + O	-51.7
hydroxymethyl	NCCSCCO	NCCS(=O)CCO + O	-52.8
tert-butyl	CC(C)(C)CSCCN	CC(C)(C)CS(=O)CCN + O	-52.1
cyclopropyl	NCCSCC1CC1	NCCS(=O)CC1CC1 + O	-52.6
mercapto	NCCSCS	NCCS(=O)CS + O	-52.7
ethynyl	C#CCSCCN	C#CCS(=O)CCN + O	-52.3
ethyl	CCCSCCN	CCCS(=O)CCN + O	-52.7
carboxy	NCCSCC(=O)O	NCCS(=O)CC(=O)O + O	-52.4
H	CSCCN	CS(=O)CCN + O	-52.7
bromo	NCCSCBr	NCCS(=O)CBr + O	-49.0
benzyl	NCCSCCc1ccccc1	NCCS(=O)CCc1ccccc1 + O	-52.0